## Computed proton affinities of COCNC(=O)C(N)N(C)C (gas phase, 298.15 K, ±0.5 kcal/mol)

ion formed: atom, proton affinity (kcal/mol)
COCNC(=O)C(N)[NH+](C)C: N, 232.8
COCNC(=O)C([NH3+])N(C)C: N, 223.3
COCNC(=[OH+])C(N)N(C)C: O, 221.8